Reaction thermochemistry, calculated (gas phase, 298.15 K, machine-learned potential, ±0.7 kcal/mol)

reaction: type | ΔH (kcal/mol) | Gibbs energy of reaction (kcal/mol)
CN(C)C1CCC1C1CCC1 + [H][H] (hydrogen) = CCC(CC1CCC1)N(C)C: opening of the four-membered ring with hydrogen | -28.6 | -21.5
CN(C)C1CCC1C1CCC1 + ClCl (chlorine) = CN(CCl)C1CCC1C1CCC1 + Cl (hydrogen chloride): chlorination of a saturated carbon | -34.9 | -34.3
CN(C)C1CCC1C1CCC1 + [H][H] (hydrogen) = CC(C1CCC1)C(C)N(C)C: opening of the four-membered ring with hydrogen | -29.9 | -22.3
CN(C)C1CCC1C1CCC1 + ClCl (chlorine) = CN(C)C1(Cl)CCC1C1CCC1 + Cl (hydrogen chloride): chlorination of a saturated carbon | -37.3 | -36.4
CN(C)C1CCC1c1ccc([N+](=O)[O-])cc1 + [H][H] (hydrogen) = CN(C)CCCCc1ccc([N+](=O)[O-])cc1: opening of the four-membered ring with hydrogen | -28.8 | -21.3
CN(C)C1CCC1c1ccc([N+](=O)[O-])cc1 + O[N+](=O)[O-] (nitric acid) = CN(C)C1CCC1c1ccc([N+](=O)[O-])cc1[N+](=O)[O-] + O (water): nitration of the aromatic ring with nitric acid | -24.7 | -22.9
CN(C)C1CCC1c1ccc([N+](=O)[O-])cc1 + 3 [H][H] (hydrogen) = CN(C)C1CCC1c1ccc(N)cc1 + 2 O (water): reduction of the nitro group with hydrogen | -108.4 | -105.3
CN(C)C1CCC1c1ccc([N+](=O)[O-])cc1 + ClCl (chlorine) = CN(C)C1CCC1c1ccc([N+](=O)[O-])cc1Cl + Cl (hydrogen chloride): chlorination of the aromatic ring | -27.8 | -26.9
CN(C)C1CCC1c1ccc([N+](=O)[O-])cc1 + [H][H] (hydrogen) = CCC(CN(C)C)c1ccc([N+](=O)[O-])cc1: opening of the four-membered ring with hydrogen | -29.6 | -22.4
CN(C)C1CCC1c1ccc([N+](=O)[O-])cc1 + O[N+](=O)[O-] (nitric acid) = CN(C)C1CCC1c1ccc([N+](=O)[O-])c([N+](=O)[O-])c1 + O (water): nitration of the aromatic ring with nitric acid | -19.6 | -17.9
CN(C)C1CCC1c1ccc([N+](=O)[O-])cc1 + ClCl (chlorine) = CN(C)C1C(Cl)CC1c1ccc([N+](=O)[O-])cc1 + Cl (hydrogen chloride): chlorination of a saturated carbon | -31.8 | -31.1
CN(C)C1CCC1c1ccc([N+](=O)[O-])cc1 + ClCl (chlorine) = CN(C)C1CCC1(Cl)c1ccc([N+](=O)[O-])cc1 + Cl (hydrogen chloride): chlorination of a saturated carbon | -28.0 | -26.9
COC(=O)C1CCC1C + ClCl (chlorine) = COC(=O)C1C(C)CC1Cl + Cl (hydrogen chloride): chlorination of a saturated carbon | -31.6 | -31.1
COC(=O)C1CCC1C + O (water) = CC1CCC1C(=O)O + CO (methanol): hydrolysis of the C(=O)-O bond | 5.2 | 4.0
COC(=O)C1CCC1C + [H][H] (hydrogen) = COC(=O)C(C)C(C)C: opening of the four-membered ring with hydrogen | -33.4 | -25.8
COC(=O)C1CCC1C + ClCl (chlorine) = COC(=O)C1(Cl)CCC1C + Cl (hydrogen chloride): chlorination of a saturated carbon | -28.2 | -27.5
COC(=O)C1CCC1C + [H][H] (hydrogen) = CCCCCC(=O)OC: opening of the four-membered ring with hydrogen | -31.4 | -24.6
COC(=O)C1CCC1C + C (methane) = CC1CCC1C + COC=O (methyl formate): exchange of groups with methane | 9.6 | 8.1
COC(=O)C1CCC1CO + C (methane) = CC1CCC1CO + COC=O (methyl formate): exchange of groups with methane | 11.2 | 8.5
COC(=O)C1CCC1CO = COC(=O)C1CCC1C=O + [H][H] (hydrogen): loss of hydrogen from the alcohol | 18.9 | 9.2
COC(=O)C1CCC1CO + O (water) = CO (methanol) + O=C(O)C1CCC1CO: hydrolysis of the C(=O)-O bond | 5.4 | 4.2
COC(=O)C1CCC1CO + ClCl (chlorine) = O=C(OCCl)C1CCC1CO + Cl (hydrogen chloride): chlorination of a saturated carbon | -27.6 | -27.3
COC(=O)C1CCC1CO + [H][H] (hydrogen) = CCC(CO)CC(=O)OC: opening of the four-membered ring with hydrogen | -32.6 | -25.0
COC(=O)C1CCC1CO + C (methane) = CO (methanol) + COC(=O)C1CCC1C: exchange of groups with methane | 7.0 | 4.4
COC(=O)C1CCC1CO + [H][H] (hydrogen) = COC(=O)CCCCCO: opening of the four-membered ring with hydrogen | -32.1 | -24.2
COC(=O)C1CCC1CO + ClCl (chlorine) = COC(=O)C1(Cl)CCC1CO + Cl (hydrogen chloride): chlorination of a saturated carbon | -27.5 | -26.5
COC(=O)C1CCC1[SiH3] + O (water) = CO (methanol) + O=C(O)C1CCC1[SiH3]: hydrolysis of the C(=O)-O bond | 4.9 | 4.5
COC(=O)C1CCC1[SiH3] + C (methane) = CC1CCC1[SiH3] + COC=O (methyl formate): exchange of groups with methane | 9.0 | 7.0
COC(=O)C1CCC1[SiH3] + [H][H] (hydrogen) = COC(=O)CCCC[SiH3]: opening of the four-membered ring with hydrogen | -33.8 | -26.8
COC(=O)C1CCC1[SiH3] + ClCl (chlorine) = COC(=O)C1CC(Cl)C1[SiH3] + Cl (hydrogen chloride): chlorination of a saturated carbon | -31.8 | -30.7
COC(=O)C1CCC1[SiH3] + [H][H] (hydrogen) = CCC(C[SiH3])C(=O)OC: opening of the four-membered ring with hydrogen | -34.5 | -27.1
COC(=O)C1CCC1[SiH3] + ClCl (chlorine) = O=C(OCCl)C1CCC1[SiH3] + Cl (hydrogen chloride): chlorination of a saturated carbon | -28.4 | -27.7
COC(=O)C1CCC1c1ccccc1 + O (water) = CO (methanol) + O=C(O)C1CCC1c1ccccc1: hydrolysis of the C(=O)-O bond | 5.2 | 3.9
COC(=O)C1CCC1c1ccccc1 + [H][H] (hydrogen) = COC(=O)CCCCc1ccccc1: opening of the four-membered ring with hydrogen | -31.6 | -24.7
COC(=O)C1CCC1c1ccccc1 + C (methane) = CC1CCC1c1ccccc1 + COC=O (methyl formate): exchange of groups with methane | 9.2 | 7.0
COC(=O)C1CCC1c1ccccc1 + O[N+](=O)[O-] (nitric acid) = COC(=O)C1CCC1c1ccccc1[N+](=O)[O-] + O (water): nitration of the aromatic ring with nitric acid | -29.5 | -26.9
COC(=O)C1CCC1c1ccccc1 + ClCl (chlorine) = COC(=O)C1CCC1c1cccc(Cl)c1 + Cl (hydrogen chloride): chlorination of the aromatic ring | -29.8 | -29.0
COC(=O)C1CCC1c1ccccc1 + ClCl (chlorine) = COC(=O)C1(Cl)CCC1c1ccccc1 + Cl (hydrogen chloride): chlorination of a saturated carbon | -29.4 | -28.3
COC(=O)C1CCC1c1ccccc1 + [H][H] (hydrogen) = CCC(CC(=O)OC)c1ccccc1: opening of the four-membered ring with hydrogen | -33.1 | -25.6
COC(=O)C1CCC1c1ccccc1 + ClCl (chlorine) = COC(=O)C1CCC1(Cl)c1ccccc1 + Cl (hydrogen chloride): chlorination of a saturated carbon | -30.4 | -29.6